# Electron affinities of radicals, calculated (isolated molecules, 298.15 K, ±0.6 kcal/mol)

| radical | anion | electron affinity (kcal/mol) |
| --- | --- | --- |
| COc1cccc(S(=O)(=O)[N]CC(C)=O)c1 | COc1cccc(S(=O)(=O)[N-]CC(C)=O)c1 | 76.2 |
| COc1cccc(S(=O)(=O)N[CH]C(C)=O)c1 | COc1cccc(S(=O)(=O)N[CH-]C(C)=O)c1 | 56.5 |
| [CH2]C(=O)CNS(=O)(=O)c1cccc(OC)c1 | [CH2-]C(=O)CNS(=O)(=O)c1cccc(OC)c1 | 66.9 |
| COc1cccc(S(=O)(=O)[N]CC(C)C)c1 | COc1cccc(S(=O)(=O)[N-]CC(C)C)c1 | 73.9 |
| COc1cccc(S(=O)(=O)[N]CC(N)=O)c1 | COc1cccc(S(=O)(=O)[N-]CC(N)=O)c1 | 83.3 |
| COc1cccc(S(=O)(=O)N[CH]C(N)=O)c1 | COc1cccc(S(=O)(=O)N[CH-]C(N)=O)c1 | 50.6 |
| COc1cccc(S(=O)(=O)NCC([NH])=O)c1 | COc1cccc(S(=O)(=O)NCC([NH-])=O)c1 | 86.7 |
| COc1cccc(S(=O)(=O)[N]CC=O)c1 | COc1cccc(S(=O)(=O)[N-]CC=O)c1 | 82.5 |
| COc1cccc(S(=O)(=O)N[CH]C=O)c1 | COc1cccc(S(=O)(=O)N[CH-]C=O)c1 | 57.7 |
| COc1cccc(S(=O)(=O)[N]CCl)c1 | COc1cccc(S(=O)(=O)[N-]CCl)c1 | 87.8 |
| COc1cccc(S(=O)(=O)[N]CN(C)C)c1 | COc1cccc(S(=O)(=O)[N-]CN(C)C)c1 | 76.0 |